Bonds broken and formed, calculated (isolated molecules, 298.15 K, bond dissociation enthalpies in kcal/mol, ±0.5 kcal/mol)

Cc1cocc1C + chlorine, ClCl -> hydrogen chloride, Cl + Cc1cocc1CCl: ΔH -27.4 kcal/mol
  broken: H-C in Cc1cocc1C 90.2, Cl-Cl in chlorine, ClCl 57.8
  formed: H-Cl in hydrogen chloride, Cl 103.0, C-Cl in Cc1cocc1CCl 72.4

Cc1cocc1C(C)C + ammonia, N -> CC(C)c1cocc1CN + hydrogen, [H][H]: ΔH 19.0 kcal/mol
  broken: C-H in Cc1cocc1C(C)C 89.4, N-H in ammonia, N 107.2
  formed: C-N in CC(C)c1cocc1CN 73.5, H-H in hydrogen, [H][H] 104.1

Cc1cocc1C(N)=O + hydrogen chloride, Cl -> Cc1coc(Cl)c1C(N)=O + hydrogen, [H][H]: ΔH 16.7 kcal/mol
  broken: C-H in Cc1cocc1C(N)=O 118.5, Cl-H in hydrogen chloride, Cl 103.0
  formed: C-Cl in Cc1coc(Cl)c1C(N)=O 100.7, H-H in hydrogen, [H][H] 104.1

Clc1cocc1-c1ccccc1 + hydrogen sulfide, S -> thiophenol, Sc1ccccc1 + Clc1ccoc1: ΔH 8.0 kcal/mol
  broken: C-C in Clc1cocc1-c1ccccc1 126.1, S-H in hydrogen sulfide, S 90.9
  formed: C-S in thiophenol, Sc1ccccc1 87.6, C-H in Clc1ccoc1 121.4

Clc1cocc1C1CC1 + ammonia, N -> Nc1cocc1C1CC1 + hydrogen chloride, Cl: ΔH -2.0 kcal/mol
  broken: C-Cl in Clc1cocc1C1CC1 100.9, N-H in ammonia, N 107.2
  formed: C-N in Nc1cocc1C1CC1 107.1, Cl-H in hydrogen chloride, Cl 103.0